**Effects of one substituent (computed, isolated molecules, 298.15 K, from a machine-learned potential, ±0.02 eV)**

Bond dissociation enthalpy

substituent,molecule,product,bond dissociation enthalpy (eV)
aminomethyl,CC(CCN)CCc1ccccc1,[CH3] + NCC[CH]CCc1ccccc1,3.828
dimethylamino,CC(CCc1ccccc1)CN(C)C,[CH3] + CN(C)C[CH]CCc1ccccc1,3.776
isopropyl,CC(C)CC(C)CCc1ccccc1,CC(C)C[CH]CCc1ccccc1 + [CH3],3.765
acetyl,CC(=O)CC(C)CCc1ccccc1,CC(=O)C[CH]CCc1ccccc1 + [CH3],3.763
cyclopropyl,CC(CCc1ccccc1)CC1CC1,[CH3] + [CH](CCc1ccccc1)CC1CC1,3.797
ethynyl,C#CCC(C)CCc1ccccc1,C#CC[CH]CCc1ccccc1 + [CH3],3.882
phenyl,CC(CCc1ccccc1)Cc1ccccc1,[CH3] + [CH](CCc1ccccc1)Cc1ccccc1,3.813
benzyl,CC(CCc1ccccc1)CCc1ccccc1,[CH3] + [CH](CCc1ccccc1)CCc1ccccc1,3.763
H,CC(C)CCc1ccccc1,[CH3] + C[CH]CCc1ccccc1,3.827
fluoro,CC(CF)CCc1ccccc1,[CH3] + FC[CH]CCc1ccccc1,3.857
methoxy,COCC(C)CCc1ccccc1,COC[CH]CCc1ccccc1 + [CH3],3.889
bromo,CC(CBr)CCc1ccccc1,[CH3] + BrC[CH]CCc1ccccc1,3.730

Deprotonation enthalpy

substituent,molecule,product,deprotonation enthalpy (eV)
methylsulfonyl,CC(O)C(=O)OCS(C)(=O)=O,CC(O)C(=O)O[CH-]S(C)(=O)=O,15.496
nitro,CC(O)C(=O)OC[N+](=O)[O-],CC(O)C(=O)O[CH-][N+](=O)[O-],15.057
carbamoyl,CC(O)C(=O)OCC(N)=O,CC(O)C(=O)O[CH-]C(N)=O,15.764
acetyl,CC(=O)COC(=O)C(C)O,CC(=O)[CH-]OC(=O)C(C)O,15.388
carboxy,CC(O)C(=O)OCC(=O)O,CC(O)C(=O)O[CH-]C(=O)O,15.507
methoxycarbonyl,COC(=O)COC(=O)C(C)O,COC(=O)[CH-]OC(=O)C(C)O,15.651
cyano,CC(O)C(=O)OCC#N,CC(O)C(=O)O[CH-]C#N,15.533
formyl,CC(O)C(=O)OCC=O,CC(O)C(=O)O[CH-]C=O,15.154

Hydrogenation of the C=O bond with [H][H]

substituent,molecule,product,reaction enthalpy (eV)
4-methylphenyl,Cc1ccc(C(=O)C(N)=O)cc1,Cc1ccc(C(O)C(N)=O)cc1,-0.733
dihydroxyboryl,NC(=O)C(=O)B(O)O,NC(=O)C(O)B(O)O,-1.070
cyclopropyl,NC(=O)C(=O)C1CC1,NC(=O)C(O)C1CC1,-0.615
H,NC(=O)C=O,NC(=O)CO,-0.919
methyl,CC(=O)C(N)=O,CC(O)C(N)=O,-0.690
carboxymethyl,NC(=O)C(=O)CC(=O)O,NC(=O)C(O)CC(=O)O,-0.933
vinyl,C=CC(=O)C(N)=O,C=CC(O)C(N)=O,-0.700